**Calculated reaction thermochemistry (gas phase, 298.15 K, from a machine-learned potential, ±1.8 kJ/mol)**

reaction: heat of reaction (kJ/mol), ΔG (kJ/mol)
CCC(O)O + chlorine (ClCl) = CC(Cl)C(O)O + hydrogen chloride (Cl): -129, -125
CCC(O)O = propionic acid (CCC(=O)O) + hydrogen ([H][H]): 5, -32